**Calculated conformers (gas phase, atoms numbered as in the SMILES, hydrogens last, from a machine-learned potential, ±0.1 kcal/mol)**

CSCC(=O)CC(C)(C)C

conformer	shape	relative energy (kcal/mol)
1	C1-S2-C3-C4 -68°; S2-C3-C4-O5 97°; C3-C4-C6-C7 161°; C4-C6-C7-C8 67°	0.00
2	C1-S2-C3-C4 69°; S2-C3-C4-O5 -98°; C3-C4-C6-C7 102°; C4-C6-C7-C8 66°	0.18
3	C1-S2-C3-C4 -65°; S2-C3-C4-O5 -3°; C3-C4-C6-C7 -105°; C4-C6-C7-C8 -67°	2.32

CSCC(=O)CC1CC1

conformer	shape	relative energy (kcal/mol)
1	C1-S2-C3-C4 67°; S2-C3-C4-O5 -97°; C3-C4-C6-C7 -158°; C4-C6-C7-C8 85°	0.00
2	C1-S2-C3-C4 67°; S2-C3-C4-O5 -99°; C3-C4-C6-C7 77°; C4-C6-C7-C8 -161°	0.51
3	C1-S2-C3-C4 68°; S2-C3-C4-O5 -99°; C3-C4-C6-C7 84°; C4-C6-C7-C8 -159°	0.54
4	C1-S2-C3-C4 69°; S2-C3-C4-O5 -94°; C3-C4-C6-C7 -173°; C4-C6-C7-C8 -158°	0.68
5	C1-S2-C3-C4 68°; S2-C3-C4-O5 -98°; C3-C4-C6-C7 98°; C4-C6-C7-C8 -24°	1.62

CSCC(=O)C[C@H]1CO1

conformer	shape	relative energy (kcal/mol)
1	C1-S2-C3-C4 68°; S2-C3-C4-O5 -100°; C3-C4-C6-C7 85°; C4-C6-C7-C8 -142°	0.00
2	C1-S2-C3-C4 -67°; S2-C3-C4-O5 101°; C3-C4-C6-C7 -94°; C4-C6-C7-C8 -37°	0.11
3	C1-S2-C3-C4 70°; S2-C3-C4-O5 -95°; C3-C4-C6-C7 -162°; C4-C6-C7-C8 96°	0.42
4	C1-S2-C3-C4 66°; S2-C3-C4-O5 -101°; C3-C4-C6-C7 -138°; C4-C6-C7-C8 96°	0.50
5	C1-S2-C3-C4 -69°; S2-C3-C4-O5 95°; C3-C4-C6-C7 170°; C4-C6-C7-C8 95°	0.68

CSCC(=O)CF

conformer	shape	relative energy (kcal/mol)
1	C1-S2-C3-C4 71°; S2-C3-C4-O5 -98°; C3-C4-C6-F7 16°	0.00
2	C1-S2-C3-C4 65°; S2-C3-C4-O5 -94°; C3-C4-C6-F7 -172°	1.69
3	C1-S2-C3-C4 -96°; S2-C3-C4-O5 -102°; C3-C4-C6-F7 27°	2.11
4	C1-S2-C3-C4 -68°; S2-C3-C4-O5 5°; C3-C4-C6-F7 2°	2.13
5	C1-S2-C3-C4 -180°; S2-C3-C4-O5 0°; C3-C4-C6-F7 0°	2.91

CSCC(=O)CN

conformer	shape	relative energy (kcal/mol)
1	C1-S2-C3-C4 -70°; S2-C3-C4-O5 92°; C3-C4-C6-N7 170°; C4-C6-N7-H15 -69°	0.00
2	C1-S2-C3-C4 -68°; S2-C3-C4-O5 98°; C3-C4-C6-N7 4°; C4-C6-N7-H15 76°	0.63
3	C1-S2-C3-C4 -67°; S2-C3-C4-O5 96°; C3-C4-C6-N7 162°; C4-C6-N7-H15 32°	0.78
4	C1-S2-C3-C4 -69°; S2-C3-C4-O5 94°; C3-C4-C6-N7 -60°; C4-C6-N7-H15 164°	1.64

CSCC(=O)CNC(C)=O

conformer	shape	relative energy (kcal/mol)
1	C1-S2-C3-C4 69°; S2-C3-C4-O5 -92°; C3-C4-C6-N7 -173°; C4-C6-N7-C8 -177°; C6-N7-C8-C9 179°	0.00
2	C1-S2-C3-C4 -71°; S2-C3-C4-O5 99°; C3-C4-C6-N7 8°; C4-C6-N7-C8 -84°; C6-N7-C8-C9 178°	0.71
3	C1-S2-C3-C4 -71°; S2-C3-C4-O5 97°; C3-C4-C6-N7 18°; C4-C6-N7-C8 -87°; C6-N7-C8-C9 174°	0.78
4	C1-S2-C3-C4 69°; S2-C3-C4-O5 -107°; C3-C4-C6-N7 140°; C4-C6-N7-C8 -59°; C6-N7-C8-C9 172°	1.20
5	C1-S2-C3-C4 -93°; S2-C3-C4-O5 -117°; C3-C4-C6-N7 176°; C4-C6-N7-C8 -173°; C6-N7-C8-C9 180°	2.11